## Computed conformers of F[C@@H]1[C@@H](C(F)(F)F)CCCCC[C@H]1S (gas phase, atoms numbered as in the SMILES, hydrogens last, ±0.1 kcal/mol)

conformer: shape | energy above the lowest (kcal/mol)
1: C2-C3-C4-F5 56°; C12-C13-S14-H28 178° | 0.00
2: C2-C3-C4-F5 71°; C12-C13-S14-H28 -179° | 1.97
3: C2-C3-C4-F5 -41°; C12-C13-S14-H28 56° | 2.41
4: C2-C3-C4-F5 177°; C12-C13-S14-H28 43° | 2.56
5: C2-C3-C4-F5 174°; C12-C13-S14-H28 -37° | 2.57